**Bond dissociation enthalpy by substituent, computed (isolated molecules, 298.15 K, ±0.5 kcal/mol)**

| substituent | molecule | product | bond dissociation enthalpy (kcal/mol) |
| --- | --- | --- | --- |
| ethynyl | C#CC=C=CCS | [CH]=C=CC#C + [CH2]S | 67.5 |
| 4-pyridyl | SCC=C=Cc1ccncc1 | [CH2]S + [CH]=C=Cc1ccncc1 | 68.1 |
| mercapto | SC=C=CCS | [CH]=C=CS + [CH2]S | 69.3 |
| oxiranyl | SCC=C=CC1CO1 | [CH2]S + [CH]=C=CC1CO1 | 71.5 |
| carbamoyl | NC(=O)C=C=CCS | [CH]=C=CC(N)=O + [CH2]S | 71.8 |
| methoxycarbonyl | COC(=O)C=C=CCS | [CH]=C=CC(=O)OC + [CH2]S | 72.7 |
| H | C=C=CCS | [CH]=C=C + [CH2]S | 73.4 |

| substituent | molecule | product | bond dissociation enthalpy (kcal/mol) |
| --- | --- | --- | --- |
| ethyl | CCN1CCC(S)CC1=O | CCN1[CH]CC(S)CC1=O + [H] | 90.3 |
| tert-butyl | CC(C)(C)N1CCC(S)CC1=O | CC(C)(C)N1[CH]CC(S)CC1=O + [H] | 90.3 |
| benzyl | O=C1CC(S)CCN1Cc1ccccc1 | O=C1CC(S)C[CH]N1Cc1ccccc1 + [H] | 90.9 |
| cyclopropyl | O=C1CC(S)CCN1C1CC1 | O=C1CC(S)C[CH]N1C1CC1 + [H] | 91.0 |
| dimethylamino | CN(C)N1CCC(S)CC1=O | CN(C)N1[CH]CC(S)CC1=O + [H] | 91.2 |
| hydroxymethyl | O=C1CC(S)CCN1CO | O=C1CC(S)C[CH]N1CO + [H] | 91.5 |
| amino | NN1CCC(S)CC1=O | NN1[CH]CC(S)CC1=O + [H] | 91.8 |
| mercapto | O=C1CC(S)CCN1S | O=C1CC(S)C[CH]N1S + [H] | 91.9 |
| methylthio | CSN1CCC(S)CC1=O | CSN1[CH]CC(S)CC1=O + [H] | 92.2 |
| acetoxy | CC(=O)ON1CCC(S)CC1=O | CC(=O)ON1[CH]CC(S)CC1=O + [H] | 92.4 |
| methoxy | CON1CCC(S)CC1=O | CON1[CH]CC(S)CC1=O + [H] | 92.4 |
| bromo | O=C1CC(S)CCN1Br | O=C1CC(S)C[CH]N1Br + [H] | 92.8 |
| vinyl | C=CN1CCC(S)CC1=O | C=CN1[CH]CC(S)CC1=O + [H] | 92.9 |
| ethynyl | C#CN1CCC(S)CC1=O | C#CN1[CH]CC(S)CC1=O + [H] | 93.4 |
| methylsulfonyl | CS(=O)(=O)N1CCC(S)CC1=O | CS(=O)(=O)N1[CH]CC(S)CC1=O + [H] | 93.9 |
| acetyl | CC(=O)N1CCC(S)CC1=O | CC(=O)N1[CH]CC(S)CC1=O + [H] | 94.0 |
| carbamoyl | NC(=O)N1CCC(S)CC1=O | NC(=O)N1[CH]CC(S)CC1=O + [H] | 94.2 |
| cyano | N#CN1CCC(S)CC1=O | N#CN1[CH]CC(S)CC1=O + [H] | 94.4 |
| fluoro | O=C1CC(S)CCN1F | O=C1CC(S)C[CH]N1F + [H] | 94.7 |
| nitro | O=C1CC(S)CCN1[N+](=O)[O-] | O=C1CC(S)C[CH]N1[N+](=O)[O-] + [H] | 95.5 |

| substituent | molecule | product | bond dissociation enthalpy (kcal/mol) |
| --- | --- | --- | --- |
| vinyl | C=CCC(=O)CC(N)=O | [CH2]C=C + NC(=O)C[C]=O | 70.2 |
| phenyl | NC(=O)CC(=O)Cc1ccccc1 | NC(=O)C[C]=O + [CH2]c1ccccc1 | 73.2 |
| cyano | N#CCC(=O)CC(N)=O | [CH2]C#N + NC(=O)C[C]=O | 75.5 |
| formyl | NC(=O)CC(=O)CC=O | NC(=O)C[C]=O + [CH2]C=O | 76.2 |
| dimethylamino | CN(C)CC(=O)CC(N)=O | [CH2]N(C)C + NC(=O)C[C]=O | 76.5 |
| methylthio | CSCC(=O)CC(N)=O | [CH2]SC + NC(=O)C[C]=O | 77.9 |
| mercapto | NC(=O)CC(=O)CS | NC(=O)C[C]=O + [CH2]S | 78.1 |
| acetyl | CC(=O)CC(=O)CC(N)=O | [CH2]C(C)=O + NC(=O)C[C]=O | 78.9 |
| amino | NCC(=O)CC(N)=O | [CH2]N + NC(=O)C[C]=O | 78.9 |
| methoxycarbonyl | COC(=O)CC(=O)CC(N)=O | [CH2]C(=O)OC + NC(=O)C[C]=O | 79.7 |
| methoxy | COCC(=O)CC(N)=O | [CH2]OC + NC(=O)C[C]=O | 80.0 |
| carbamoyl | NC(=O)CC(=O)CC(N)=O | [CH2]C(N)=O + NC(=O)C[C]=O | 82.3 |
| hydroxy | NC(=O)CC(=O)CO | NC(=O)C[C]=O + [CH2]O | 83.6 |
| fluoro | NC(=O)CC(=O)CF | NC(=O)C[C]=O + [CH2]F | 83.8 |
| acetoxy | CC(=O)OCC(=O)CC(N)=O | [CH2]OC(C)=O + NC(=O)C[C]=O | 83.9 |
| cyclobutyl | NC(=O)CC(=O)CC1CCC1 | NC(=O)C[C]=O + [CH2]C1CCC1 | 84.9 |
| tert-butyl | CC(C)(C)CC(=O)CC(N)=O | [CH2]C(C)(C)C + NC(=O)C[C]=O | 85.2 |
| methyl | CCC(=O)CC(N)=O | [CH2]C + NC(=O)C[C]=O | 85.6 |
| isopropyl | CC(C)CC(=O)CC(N)=O | [CH2]C(C)C + NC(=O)C[C]=O | 85.8 |
| methylsulfonyl | CS(=O)(=O)CC(=O)CC(N)=O | [CH2]S(C)(=O)=O + NC(=O)C[C]=O | 87.0 |